## Computed geometry of O=C(O)CN(c1cnncn1)[C@H]1CC[C@H](CCO)[C@@H]2CC[C@@H]21, C15H22N4O3 (isolated molecules, Å, at the energy minimum)

Rotational constants (GHz): 0.527, 0.149, 0.134

44
O=C(O)CN(c1cnncn1)[C@H]1CC[C@H](CCO)[C@@H]2CC[C@@H]21 C15H22N4O3
H 0.95 2.97 0.17
N 0.80 4.59 -1.03
O 2.11 -4.30 3.65
H -0.51 -1.08 -1.34
O -0.55 0.44 -3.58
H -1.88 1.19 1.51
H 1.91 -1.10 -1.84
C -0.61 -0.40 2.26
C 0.16 -0.64 -0.61
H 2.02 -3.70 1.67
N -1.23 3.31 -2.36
H -0.85 -2.42 1.65
H -2.98 1.62 -1.89
H 0.56 -4.39 2.38
C 0.89 -2.33 2.89
C 1.40 -3.72 2.57
C 0.72 -1.60 0.47
C 2.08 -0.88 0.34
O -2.75 0.43 -4.04
C 1.62 -0.40 -1.06
H 2.98 -1.49 0.40
H -1.24 -0.57 3.13
H 2.17 -0.06 1.04
C -1.69 0.59 -3.23
N 0.19 5.20 -2.06
H 1.74 -1.66 3.05
C -2.14 0.92 -1.82
H 0.34 -2.37 3.83
C 0.42 3.39 -0.67
C -0.78 4.53 -2.65
H -2.40 0.20 -4.91
C -1.40 0.27 1.15
H -1.26 5.04 -3.48
H -2.51 0.00 -1.36
H -2.20 -0.39 0.81
H 2.88 -3.75 3.83
C -0.01 -1.73 1.80
N -1.08 1.46 -1.01
C -0.63 2.70 -1.34
H 0.82 -2.59 0.01
H 0.19 0.27 2.58
H 1.88 0.61 -1.37
H 0.35 1.20 0.44
C -0.46 0.61 0.00